Distorted molecules: calculated positions (Å), displacements from the relaxed shape (Å), forces (kJ/mol/Å, ±0.9) and work on the way back, half of force times distance (kJ/mol); atoms in the order of the SMILES, hydrogens last

**COc1ccc(C[C@@H](O)CO)cc1**

atom x y z dx dy dz Fx Fy Fz work
C1 -1.333 1.604 4.181 -0.046 0.003 -0.061 85.4 -145.1 193.8 8.1
O2 -0.389 2.064 3.270 -0.054 0.007 -0.032 57.0 125.0 20.8 1.4
C3 0.009 1.298 2.271 0.064 0.068 0.011 -255.1 -429.4 -109.7 23.4
C4 0.885 1.688 1.307 0.003 -0.015 -0.034 -15.2 512.0 494.8 12.3
C5 1.171 0.915 0.303 -0.062 -0.014 0.056 459.8 -139.2 -626.0 30.8
C6 0.694 -0.341 0.079 0.030 -0.011 0.043 -197.2 -153.8 -27.2 2.7
C7 0.941 -1.171 -1.221 -0.053 -0.033 -0.032 127.9 71.3 120.4 6.5
C8 -0.023 -0.933 -2.356 0.000 -0.024 -0.054 -131.1 171.0 204.6 7.6
O9 -0.057 0.463 -2.713 -0.001 0.007 -0.008 103.4 -217.7 -278.5 -0.3
C10 0.289 -1.653 -3.555 -0.032 0.029 0.000 318.7 -245.8 -118.7 8.7
O11 -0.584 -1.445 -4.562 0.046 0.021 0.014 -213.2 5.2 -160.9 6.0
C12 -0.293 -0.793 1.054 -0.026 -0.008 0.090 349.9 -215.1 -672.1 33.9
C13 -0.632 -0.063 2.021 0.000 -0.040 -0.050 -181.6 511.9 734.8 28.6
H14 -1.423 2.396 4.935 -0.043 0.007 -0.046 10.3 -41.3 -16.1 0.0
H15 -0.993 0.605 4.672 -0.041 -0.078 -0.058 -42.6 166.5 -59.5 3.9
H16 -2.297 1.419 3.770 -0.041 -0.007 -0.001 -73.0 -5.2 -70.1 -1.5
H17 1.370 2.699 1.516 0.044 0.024 0.009 -54.2 -136.8 -71.2 3.2
H18 2.024 1.332 -0.441 0.058 0.027 0.014 -206.1 -101.2 147.4 6.3
H19 0.942 -2.256 -1.019 -0.067 -0.054 -0.076 15.2 40.4 17.9 2.3
H20 1.962 -0.850 -1.542 -0.021 0.016 0.020 -62.6 -51.0 -7.6 -0.2
H21 -1.044 -1.255 -2.070 -0.026 -0.041 -0.110 23.7 23.6 15.9 1.7
H22 -0.343 0.945 -2.005 -0.033 -0.043 -0.059 -104.4 173.6 271.6 10.0
H23 0.360 -2.773 -3.358 0.034 -0.023 -0.014 -28.3 127.4 -10.3 1.9
H24 1.291 -1.379 -3.962 -0.033 0.008 -0.077 -7.4 -3.5 74.4 2.8
H25 -0.772 -0.507 -4.620 -0.021 0.007 0.011 7.8 8.1 6.7 0.0
H26 -0.736 -1.703 0.794 -0.015 0.056 -0.034 -71.9 -133.2 19.6 3.5
H27 -1.368 -0.481 2.776 -0.015 -0.064 0.006 84.9 82.4 -95.0 3.6

Sum of the work: 207.0 kJ/mol. Energy above the relaxed shape: 206.3 kJ/mol

**C#CC/C=C\C=C\C#CC**

atom x y z dx dy dz Fx Fy Fz work
C1 -3.715 -0.621 2.985 0.000 0.000 0.000 3.6 -2.8 -3.2 0.0
C2 -2.856 -1.123 2.304 0.000 0.000 0.000 -1.0 0.5 0.3 0.0
C3 -1.827 -1.726 1.453 0.000 0.000 0.000 -0.6 4.0 2.1 0.0
C4 -2.122 -1.514 -0.006 0.000 0.000 0.000 14.0 4.0 16.6 0.0
C5 -1.342 -0.868 -0.886 0.000 0.000 0.000 -134.5 -45.3 -123.1 0.0
C6 -0.112 -0.227 -0.709 -0.039 0.001 -0.100 150.9 -53.6 594.1 32.7
C7 0.638 0.397 -1.568 0.000 0.000 0.000 77.9 100.9 -247.3 0.0
C8 1.878 1.052 -1.336 0.000 0.000 0.000 -6.6 -7.3 17.2 0.0
C9 2.930 1.627 -1.174 0.000 0.000 0.000 -4.2 -2.7 0.3 0.0
C10 4.194 2.323 -0.965 0.000 0.000 0.000 -0.7 0.8 -0.5 0.0
H11 -4.466 -0.179 3.590 0.000 0.000 0.000 -2.0 1.3 1.5 0.0
H12 -0.855 -1.319 1.725 0.000 0.000 0.000 0.7 0.5 -1.4 0.0
H13 -1.790 -2.797 1.663 0.000 0.000 0.000 0.6 -2.3 -0.4 0.0
H14 -3.063 -1.923 -0.351 0.000 0.000 0.000 2.6 1.7 -3.0 0.0
H15 -1.688 -0.801 -1.911 0.000 0.000 0.000 -31.7 -15.5 -8.1 0.0
H16 0.318 -0.237 0.400 0.000 0.000 0.000 -87.9 0.1 -219.3 0.0
H17 0.257 0.415 -2.583 0.000 0.000 0.000 18.4 16.5 -25.3 0.0
H18 4.076 3.391 -1.138 0.000 0.000 0.000 0.4 -0.3 0.3 0.0
H19 4.550 2.179 0.053 0.000 0.000 0.000 -0.5 -0.1 0.0 0.0
H20 4.956 1.952 -1.648 0.000 0.000 0.000 0.6 -0.6 -0.9 0.0

Sum of the work: 32.7 kJ/mol. Energy above the relaxed shape: 34.5 kJ/mol

**C[C@@H](CC=O)Cc1ccccc1**

atom x y z dx dy dz Fx Fy Fz work
C1 0.442 0.201 -2.160 0.024 0.022 -0.031 -119.1 242.8 91.1 0.2
C2 0.797 -0.748 -1.051 0.055 -0.001 -0.086 -229.4 113.5 252.1 17.2
C3 1.948 -1.573 -1.336 -0.040 -0.003 -0.075 314.2 -12.9 26.7 7.3
C4 2.195 -2.752 -0.493 0.006 0.000 -0.139 -444.6 -70.4 508.0 36.6
O5 1.322 -3.061 0.432 -0.072 0.063 -0.044 360.0 55.7 -351.8 3.5
C6 0.970 0.018 0.303 0.050 -0.023 -0.039 -421.7 38.1 -96.6 9.1
C7 -0.383 0.711 0.826 -0.020 0.056 -0.003 231.4 -300.9 -73.3 10.6
C8 -1.330 -0.118 1.374 0.013 0.036 -0.032 100.6 -298.2 -6.2 4.6
C9 -2.540 0.318 1.800 0.008 -0.067 -0.038 3.5 430.4 -35.6 13.7
C10 -2.822 1.685 1.718 -0.029 -0.063 0.021 318.1 160.6 -243.5 12.2
C11 -1.776 2.549 1.038 0.049 -0.015 -0.087 -566.6 21.5 337.0 28.7
C12 -0.604 2.051 0.735 0.015 0.032 0.040 169.5 -53.6 -138.7 2.4
H13 0.254 -0.323 -3.047 0.013 0.064 -0.004 -24.9 -73.0 -140.4 2.2
H14 1.293 0.899 -2.348 0.048 0.032 -0.034 -59.1 -36.6 11.4 2.2
H15 -0.534 0.869 -1.964 -0.063 0.098 -0.045 215.4 -149.3 -12.8 13.8
H16 -0.009 -1.408 -0.736 0.080 0.035 0.085 -47.0 -20.1 -79.7 5.6
H17 1.948 -2.004 -2.310 -0.014 -0.034 -0.030 23.3 21.6 -128.6 -1.4
H18 2.895 -0.976 -1.148 0.003 -0.024 0.068 -61.5 -41.3 -86.1 2.5
H19 3.145 -3.272 -0.522 0.011 0.033 -0.020 15.4 -31.4 -27.6 0.2
H20 1.625 0.776 0.190 -0.043 -0.046 0.009 249.6 233.3 -30.2 10.9
H21 1.234 -0.628 1.055 -0.071 0.003 -0.055 92.2 -152.0 155.3 7.8
H22 -1.143 -1.233 1.491 0.009 -0.018 -0.028 9.5 145.6 -32.8 0.8
H23 -3.244 -0.203 2.280 0.050 0.053 -0.005 -212.2 -253.9 144.1 12.4
H24 -3.700 2.221 2.011 0.031 0.052 -0.022 -51.2 -34.8 28.7 2.0
H25 -2.020 3.611 1.003 -0.015 -0.013 -0.011 22.3 -24.1 -25.7 -0.1
H26 0.106 2.644 0.249 -0.027 -0.015 -0.004 112.2 89.0 -44.6 2.1

Sum of the work: 207.1 kJ/mol. Energy above the relaxed shape: 213.4 kJ/mol